Conformers, computed (gas phase, atoms numbered as in the SMILES, hydrogens last, ±0.1 kcal/mol)

**CC(C)c1c(O)cccc1[C@H](NN)N[C@H]1CC[C@@H](/C=N\O)[C@H](C)C1**

conformer,shape,energy above the lowest (kcal/mol)
1,C1-C2-C4-C5 56°; C4-C5-O6-H32 179°; C9-C10-C11-N12 50°; C10-C11-N12-N13 167°; C11-N12-N13-H38 -38°; N14 on C15 equatorial; C19 on C18 axial; C23 on C22 axial,0.00
2,C1-C2-C4-C5 -63°; C4-C5-O6-H32 179°; C9-C10-C11-N12 103°; C10-C11-N12-N13 -67°; C11-N12-N13-H38 88°; N14 on C15 equatorial; C19 on C18 axial; C23 on C22 axial,0.39
3,C1-C2-C4-C5 -64°; C4-C5-O6-H32 -180°; C9-C10-C11-N12 60°; C10-C11-N12-N13 57°; C11-N12-N13-H38 82°; N14 on C15 equatorial; C19 on C18 axial; C23 on C22 axial,1.27
4,C1-C2-C4-C5 64°; C4-C5-O6-H32 -180°; C9-C10-C11-N12 65°; C10-C11-N12-N13 56°; C11-N12-N13-H38 -34°; N14 on C15 equatorial; C19 on C18 axial; C23 on C22 axial,2.90
5,C1-C2-C4-C5 -65°; C4-C5-O6-H32 -179°; C9-C10-C11-N12 114°; C10-C11-N12-N13 -70°; C11-N12-N13-H38 -170°,6.40

**CN(C)[C@H]1C[C@H]1/C=C\c1cccnc1**

conformer,shape,energy above the lowest (kcal/mol)
1,C1-N2-C4-C5 -156°; C5-C6-C7-C8 -132°; C7-C8-C9-C10 -142°,0.00
2,C1-N2-C4-C5 -156°; C5-C6-C7-C8 -129°; C7-C8-C9-C10 -143°,0.02
3,C1-N2-C4-C5 -153°; C5-C6-C7-C8 -157°; C7-C8-C9-C10 141°,0.06
4,C1-N2-C4-C5 -153°; C5-C6-C7-C8 -158°; C7-C8-C9-C10 -39°,0.16
5,C1-N2-C4-C5 -160°; C5-C6-C7-C8 -61°; C7-C8-C9-C10 -25°,2.44

**CN(C)[C@H]1C[C@@H]1/C=C\c1cccnc1**

conformer,shape,energy above the lowest (kcal/mol)
1,C1-N2-C4-C5 -153°; C5-C6-C7-C8 132°; C7-C8-C9-C10 -36°,0.00
2,C1-N2-C4-C5 83°; C5-C6-C7-C8 135°; C7-C8-C9-C10 140°,0.14
3,C1-N2-C4-C5 82°; C5-C6-C7-C8 149°; C7-C8-C9-C10 41°,0.34
4,C1-N2-C4-C5 83°; C5-C6-C7-C8 48°; C7-C8-C9-C10 31°,1.28
5,C1-N2-C4-C5 83°; C5-C6-C7-C8 48°; C7-C8-C9-C10 -148°,1.52